Reaction energies, calculated (isolated molecules, 298.15 K, ±3 kJ/mol)

reaction: type, reaction enthalpy (kJ/mol), Gibbs energy of reaction (kJ/mol)
CC(=O)NCCCc1ccc(F)cc1 + ClCl ⇌ O=C(CCl)NCCCc1ccc(F)cc1 + Cl: chlorination of a saturated carbon, -113.7, -107.9
CC(C)c1ncco1 + ClCl ⇌ CC(C)c1ncc(Cl)o1 + Cl: chlorination of the aromatic ring, -107.0, -105.2
CSC1CC(N(C)C)C(=O)O1 + OO ⇌ CN(C)C1CC(S(C)=O)OC1=O + O: oxidation of the sulfur atom with hydrogen peroxide, -208.8, -202.5
O=C(OCC1CC1)c1ccccc1 + C ⇌ Cc1ccccc1 + O=COCC1CC1: exchange of groups with methane, 42.3, 28.8
CS(=O)(=O)CNC(=O)CC=O + [H][H] ⇌ CS(=O)(=O)CNC(=O)CCO: hydrogenation of the C=O bond, -90.1, -48.3
CN(C)CCF + ClCl ⇌ CN(C)CC(F)Cl + Cl: chlorination of a saturated carbon, -130.1, -127.7